Acidities of COC(=O)c1coc2c(N)cccc12, computed (gas phase, 298.15 K, ±2 kJ/mol):

| ion formed | atom | deprotonation enthalpy (kJ/mol) |
| --- | --- | --- |
| COC(=O)c1coc2c([NH-])cccc12 | N | 1501.5 |